Calculated reaction energies (gas phase, 298.15 K, machine-learned potential, ±0.7 kcal/mol)

reaction: heat of reaction (kcal/mol), Gibbs energy of reaction (kcal/mol)
CC(C)(CO)C(=O)O + ClCl ⇌ CC(CO)(CCl)C(=O)O + Cl: -27.3, -26.6
CC(C)(CO)C(=O)O ⇌ CC(C)CO + O=C=O: -3.3, -14.9
C=CN(C)CC1CCC1 + Br ⇌ CC(Br)N(C)CC1CCC1: -20.0, -9.2
C=CN(C)CC1CCC1 + ClCl ⇌ C=CN(C)CC1(Cl)CCC1 + Cl: -33.0, -31.6
C1=CC(c2ccco2)OOC1 + O ⇌ OC1COOC(c2ccco2)C1: -12.1, 0.0
C1=CC(c2ccco2)OOC1 + O ⇌ OC1CCOOC1c1ccco1: -12.5, -0.8
CSC(CNC(C)=O)C(=O)NCO + O ⇌ CSC(CNC(C)=O)C(=O)O + NCO: 8.8, 6.6
CSC(CNC(C)=O)C(=O)NCO + OO ⇌ CC(=O)NCC(C(=O)NCO)S(C)=O + O: -54.8, -52.0
CSc1nc[nH]n1 + OO ⇌ CS(=O)c1nc[nH]n1 + O: -44.7, -43.4
CSc1nc[nH]n1 + O[N+](=O)[O-] ⇌ CSc1n[nH]c([N+](=O)[O-])n1 + O: -22.0, -20.7
CC(=O)Nc1cocc1OC(C)=O + ClCl ⇌ CC(=O)Oc1cocc1NC(=O)CCl + Cl: -26.8, -25.6
CC(=O)Nc1cocc1OC(C)=O + C ⇌ CC + CC(=O)Nc1cocc1OC=O: 10.3, 10.1
CC(=O)OC(C)(C)C[N+](=O)[O-] + C ⇌ CC + CC(C)(C[N+](=O)[O-])OC=O: 10.7, 10.3
CC(=O)OC(C)(C)C[N+](=O)[O-] + O ⇌ CC(=O)O + CC(C)(O)C[N+](=O)[O-]: -0.3, -2.0
CC(C)(C)C(CB(O)O)=NO + ClCl ⇌ CC(C)(C)C(=NO)C(Cl)B(O)O + Cl: -24.3, -24.0
CC(C)(C)C(CB(O)O)=NO + C ⇌ CC(C)(C)C=NO + CCB(O)O: 12.2, 8.4
O=C(O)c1ccncc1Cl + CO ⇌ COC(=O)c1ccncc1Cl + O: -5.5, -4.3
O=C(O)c1ccncc1Cl + ClCl ⇌ O=C(O)c1ccnc(Cl)c1Cl + Cl: -27.8, -27.3
CSN1CCN(C(C)(C)C)CC1 + C ⇌ CC + CSN1CCN(C(C)C)CC1: 3.6, 2.2
CSN1CCN(C(C)(C)C)CC1 + ClCl ⇌ CSN1CCN(C(C)(C)C)C(Cl)C1 + Cl: -34.9, -33.9
CC(=O)OCC(=O)Nc1cccc(C(C)=O)c1 + NO ⇌ CC(=O)OCC(=O)Nc1cccc(C(C)=NO)c1 + O: -7.3, -5.5
CC(=O)OCC(=O)Nc1cccc(C(C)=O)c1 + O ⇌ CC(=O)OCC(=O)O + CC(=O)c1cccc(N)c1: 3.5, 1.0
O=[N+]([O-])c1ncc(C(F)(F)F)cn1 + ClCl ⇌ O=[N+]([O-])c1ncc(C(F)(F)F)c(Cl)n1 + Cl: -27.1, -26.3
O=[N+]([O-])c1ncc(C(F)(F)F)cn1 + O[N+](=O)[O-] ⇌ O=[N+]([O-])c1ncc(C(F)(F)F)c([N+](=O)[O-])n1 + O: -18.2, -16.9